Computed isomers (isolated molecules, 298.15 K)

C14H18N4O (±0.8 kcal/mol):

isomer: ΔH relative to the lowest isomer listed (kcal/mol)
- CC(C)(C)ON(Cc1ccccn1)c1cccnn1: 35.3
- Nc1ccc2ccnnc2c1COC1CCNCC1: 0.0

C20H29NS (±0.3 kcal/mol):

- CS[C@@H]1CCCC[C@@H]2C[C@@H](/N=C\c3ccccc3)CC[C@H]2C1: 1.0
- CS[C@@H]1CCCC[C@@H]2C[C@H](/N=C\c3ccccc3)CC[C@H]2C1: 0.0
- CS[C@@H]1CCCC[C@@H]2C[C@@H](/N=C\c3ccccc3)CC[C@@H]2C1: 3.5
- CS[C@@H]1CCCC[C@H]2C[C@@H](/N=C\c3ccccc3)CC[C@H]2C1: 0.5

C7H10O4 (±0.2 kcal/mol):

- CC(=O)[C@@H]1C[C@H](C(=O)O)CO1: 0.0
- CC(=O)[C@@H]1C[C@@H](C(=O)O)CO1: 0.7

C17H21N3O3S (±0.3 kcal/mol):

- O=C(N[C@@H]1COC[C@@]23OCC[C@@H]2C[C@@H]13)c1cnnc2c1CSCC2: 0.0
- O=C(N[C@@H]1COC[C@@]23OCC[C@@H]2C[C@H]13)c1cnnc2c1CSCC2: 6.8

C3F3N5O (±0.5 kcal/mol):

- N#Cn1nnnc1OC(F)(F)F: 1.4
- N#Cn1nnc(OC(F)(F)F)n1: 0.0

C12H22F2N2O3S (±0.3 kcal/mol):

- CS[C@@]1(CCO)CN[C@@](NO)(C(O)(F)F)[C@@H]2CC[C@@]21C: 2.2
- CS[C@@]1(CCO)CN[C@](NO)(C(O)(F)F)[C@@H]2CC[C@@]21C: 0.1
- CS[C@@]1(CCO)CN[C@@](NO)(C(O)(F)F)[C@H]2CC[C@@]21C: 13.1
- CS[C@@]1(CCO)CN[C@@](NO)(C(O)(F)F)[C@H]2CC[C@]21C: 0.0

C11H11ClO2 (±0.2 kcal/mol):

- C=CO[C@@H](/C=C/Cl)Oc1ccccc1: 0.0
- C=CO[C@@H](/C=C\Cl)Oc1ccccc1: 0.3

C5H6BrCl (±0.3 kcal/mol):

- ClC1=CCC[C@@H]1Br: 0.0
- ClCC=C=CCBr: 30.1
- C=C(Br)/C=C/CCl: 15.7
- ClCCC=C=CBr: 31.7